Conformers, computed (gas phase, atoms numbered as in the SMILES, hydrogens last, ±0.004 eV)

CO/C=C(/N)[C@H](OCn1cc(Cl)nn1)C(=O)[C@H]1CCSCS1

| conformer | shape | relative energy (eV) |
| --- | --- | --- |
| 1 | C1-O2-C3-C4 141°; C3-C4-N5-H27 142°; C3-C4-C6-O7 -138°; C4-C6-O7-C8 173°; C6-O7-C8-N9 145°; C15 on C17 axial | 0.000 |
| 2 | C1-O2-C3-C4 151°; C3-C4-N5-H27 -125°; C3-C4-C6-O7 -124°; C4-C6-O7-C8 54°; C6-O7-C8-N9 64°; C15 on C17 equatorial | 0.088 |
| 3 | C1-O2-C3-C4 158°; C3-C4-N5-H27 -95°; C3-C4-C6-O7 -137°; C4-C6-O7-C8 -167°; C6-O7-C8-N9 -55° | 0.130 |
| 4 | C1-O2-C3-C4 -136°; C3-C4-N5-H27 14°; C3-C4-C6-O7 -116°; C4-C6-O7-C8 76°; C6-O7-C8-N9 -174°; C15 on C17 equatorial | 0.192 |
| 5 | C1-O2-C3-C4 -121°; C3-C4-N5-H27 -147°; C3-C4-C6-O7 -142°; C4-C6-O7-C8 61°; C6-O7-C8-N9 172°; C15 on C17 equatorial | 0.247 |

CO/C=C(\N)[C@H](OCn1cc(Cl)nn1)C(=O)[C@@H]1CCSCS1

| conformer | shape | relative energy (eV) |
| --- | --- | --- |
| 1 | C1-O2-C3-C4 155°; C3-C4-N5-H27 -139°; C3-C4-C6-O7 -116°; C4-C6-O7-C8 83°; C6-O7-C8-N9 70°; C15 on C17 equatorial | 0.000 |
| 2 | C1-O2-C3-C4 -161°; C3-C4-N5-H27 132°; C3-C4-C6-O7 -126°; C4-C6-O7-C8 102°; C6-O7-C8-N9 -65° | 0.037 |
| 3 | C1-O2-C3-C4 -169°; C3-C4-N5-H27 -11°; C3-C4-C6-O7 -119°; C4-C6-O7-C8 86°; C6-O7-C8-N9 -63°; hydrogen bond N5-H···O16 2.29 Å | 0.071 |
| 4 | C1-O2-C3-C4 -160°; C3-C4-N5-H27 138°; C3-C4-C6-O7 -142°; C4-C6-O7-C8 165°; C6-O7-C8-N9 169°; C15 on C17 equatorial | 0.116 |
| 5 | C1-O2-C3-C4 -162°; C3-C4-N5-H27 139°; C3-C4-C6-O7 -144°; C4-C6-O7-C8 166°; C6-O7-C8-N9 165°; C15 on C17 equatorial | 0.117 |

CO/C=C\[C@](C)(Cl)c1nnn[nH]1

| conformer | shape | relative energy (eV) |
| --- | --- | --- |
| 1 | C1-O2-C3-C4 -158°; C3-C4-C5-C6 173°; C4-C5-C8-N9 -124° | 0.000 |
| 2 | C1-O2-C3-C4 -173°; C3-C4-C5-C6 -101°; C4-C5-C8-N9 -114° | 0.065 |
| 3 | C1-O2-C3-C4 -179°; C3-C4-C5-C6 2°; C4-C5-C8-N9 -74° | 0.115 |

CO/C=C/[C@]1(P(C)C)C[C@H]2[C@@H](C1)S[C@@](C#CO)(C(F)(F)F)N[C@H]2C

| conformer | shape | relative energy (eV) |
| --- | --- | --- |
| 1 | C1-O2-C3-C4 -1°; C3-C4-C5-P6 106°; C4-C5-P6-C7 -169°; S13-C14-C18-F19 -64°; C9 on C10 axial; C12 on C11 equatorial; C15 on C14 axial; C18 on C14 equatorial; C24 on C23 equatorial | 0.000 |
| 2 | C1-O2-C3-C4 -155°; C3-C4-C5-P6 103°; C4-C5-P6-C7 -51°; S13-C14-C18-F19 57°; C9 on C10 axial; C12 on C11 equatorial; C15 on C14 axial; C18 on C14 equatorial; C24 on C23 equatorial | 0.021 |
| 3 | C1-O2-C3-C4 150°; C3-C4-C5-P6 -95°; C4-C5-P6-C7 -41°; S13-C14-C18-F19 -64°; C9 on C10 axial; C12 on C11 equatorial; C15 on C14 axial; C18 on C14 equatorial; C24 on C23 equatorial | 0.045 |
| 4 | C1-O2-C3-C4 158°; C3-C4-C5-P6 -107°; C4-C5-P6-C7 57°; S13-C14-C18-F19 60° | 0.055 |
| 5 | C1-O2-C3-C4 -151°; C3-C4-C5-P6 115°; C4-C5-P6-C7 -169°; S13-C14-C18-F19 176°; C9 on C10 axial; C12 on C11 equatorial; C15 on C14 axial; C18 on C14 equatorial; C24 on C23 equatorial | 0.079 |

CO/C=C/[C@]1(P(C)C)C[C@@H]2[C@@H](C)N[C@@](C#CO)(C(F)(F)F)S[C@H]2C1

| conformer | shape | relative energy (eV) |
| --- | --- | --- |
| 1 | C1-O2-C3-C4 0°; C3-C4-C5-P6 -95°; C4-C5-P6-C7 -40°; N13-C14-C18-F19 174°; C9 on C10 equatorial; C12 on C11 equatorial; C15 on C14 axial; C18 on C14 equatorial; C24 on C23 equatorial | 0.000 |
| 2 | C1-O2-C3-C4 0°; C3-C4-C5-P6 -98°; C4-C5-P6-C7 61°; N13-C14-C18-F19 -59°; C9 on C10 equatorial; C12 on C11 equatorial; C15 on C14 axial; C18 on C14 equatorial; C24 on C23 equatorial | 0.070 |
| 3 | C1-O2-C3-C4 -177°; C3-C4-C5-P6 -97°; C4-C5-P6-C7 -41°; N13-C14-C18-F19 -66°; C9 on C10 equatorial; C12 on C11 equatorial; C15 on C14 axial; C18 on C14 equatorial; C24 on C23 equatorial | 0.080 |
| 4 | C1-O2-C3-C4 0°; C3-C4-C5-P6 106°; C4-C5-P6-C7 -69°; N13-C14-C18-F19 -178°; C9 on C10 equatorial; C12 on C11 equatorial; C15 on C14 axial; C18 on C14 equatorial; C24 on C23 equatorial | 0.082 |
| 5 | C1-O2-C3-C4 -1°; C3-C4-C5-P6 -120°; C4-C5-P6-C7 79°; N13-C14-C18-F19 -179°; C9 on C10 equatorial; C12 on C11 equatorial; C15 on C14 axial; C18 on C14 equatorial; C24 on C23 equatorial | 0.106 |

CO/C=C/[C@]1(P(C)C)C[C@@H]2[C@@H](C1)S[C@](C#CO)(C(F)(F)F)N[C@H]2C

| conformer | shape | relative energy (eV) |
| --- | --- | --- |
| 1 | C1-O2-C3-C4 1°; C3-C4-C5-P6 -99°; C4-C5-P6-C7 -51°; S13-C14-C18-F19 -65°; C9 on C10 equatorial; C12 on C11 equatorial; C15 on C14 equatorial; C18 on C14 axial; C24 on C23 equatorial | 0.000 |
| 2 | C1-O2-C3-C4 0°; C3-C4-C5-P6 -100°; C4-C5-P6-C7 51°; S13-C14-C18-F19 56°; C9 on C10 equatorial; C12 on C11 equatorial; C15 on C14 equatorial; C18 on C14 axial; C24 on C23 equatorial | 0.002 |
| 3 | C1-O2-C3-C4 0°; C3-C4-C5-P6 -109°; C4-C5-P6-C7 68°; S13-C14-C18-F19 55°; C9 on C10 equatorial; C12 on C11 equatorial; C15 on C14 equatorial; C18 on C14 axial; C24 on C23 equatorial | 0.023 |
| 4 | C1-O2-C3-C4 0°; C3-C4-C5-P6 -107°; C4-C5-P6-C7 170°; S13-C14-C18-F19 -60°; C9 on C10 equatorial; C12 on C11 equatorial; C15 on C14 equatorial; C18 on C14 axial; C24 on C23 equatorial | 0.081 |